# Enthalpies of isomers (calculated, isolated molecules, 298.15 K)

## C11H18O2S (±1 kJ/mol)

isomer	ΔH relative to the lowest isomer listed (kJ/mol)
C=C[C@H](S/C=C/CC(=O)O)C(C)(C)C	4.9
C=C[C@H](S/C=C\CC(=O)O)C(C)(C)C	0.0

## CH3NO2 (±0.6 kJ/mol)

isomer	ΔH relative to the lowest isomer listed (kJ/mol)
O/C=N/O	16.2
O/C=N\O	0.0

## C11H7FN2 (±3 kJ/mol)

isomer	ΔH relative to the lowest isomer listed (kJ/mol)
C#Cc1cc(-c2ccc(F)cc2)n[nH]1	173.4
N#Cc1ccc(-c2ccc(F)[nH]2)cc1	19.9
N#Cc1ccc(-c2ccc(F)cc2)[nH]1	0.0

## C11H17NO2 (±1 kJ/mol)

isomer	ΔH relative to the lowest isomer listed (kJ/mol)
C=CC[C@H](C=C)OC/C=C/NC(C)=O	7.8
C=CC[C@H](C=C)OC/C=C\NC(C)=O	0.0

## C10H10OS (±2 kJ/mol)

isomer	ΔH relative to the lowest isomer listed (kJ/mol)
C[S@](=O)C#CCc1ccccc1	218.6
CSCC(=C=O)c1ccccc1	41.7
O=C1C=CC[C@H](c2cccs2)C1	0.0

## C5H5F3O3 (±0.9 kJ/mol)

isomer	ΔH relative to the lowest isomer listed (kJ/mol)
O=C1O[C@H](C(F)(F)F)C[C@@H]1O	2.3
O=C1O[C@H](C(F)(F)F)C[C@H]1O	0.0

## C5H12FNOSi (±1.7 kJ/mol)

isomer	ΔH relative to the lowest isomer listed (kJ/mol)
CO/C(CCF)=N/C[SiH3]	88.4
CN(C[SiH3])C(=O)CCF	20.1
CN(CCF)C(=O)C[SiH3]	0.0

## C15H17N (±1.1 kJ/mol)

isomer	ΔH relative to the lowest isomer listed (kJ/mol)
C=C[C@H](Cc1ccccc1)N/C=C/C#CC	13.6
C=C[C@H](Cc1ccccc1)N/C=C\C#CC	0.0